Torsional profiles (calculated, isolated molecules, the rest relaxed at each angle, atoms numbered as in the SMILES, hydrogens last, ±0.1 kcal/mol):

c1csc(-n2cccc2)c1:

S3-C4-N5-C6 angle (degrees)	energy (kcal/mol)
0	0.7
15	0.4
30	0.1
45	0.0
60	0.3
75	0.7
90	1.0
105	0.7
120	0.3
135	0.0
150	0.1
165	0.4
180	0.7
195	0.4
210	0.1
225	0.0
240	0.3
255	0.7
270	1.0
285	0.7
300	0.3
315	0.0
330	0.1
345	0.4

CC(=O)O/N=C/Br:

C2-O4-N5-C6 angle (degrees)	energy (kcal/mol)
0	5.0
15	4.7
30	4.0
45	3.0
60	2.1
75	1.7
90	1.7
105	1.5
120	1.2
135	0.8
150	0.4
165	0.1
180	0.0
195	0.1
210	0.4
225	0.8
240	1.2
255	1.5
270	1.7
285	1.7
300	2.1
315	3.0
330	4.0
345	4.7

COCc1c[nH]c2ccccc12:

C1-O2-C3-C4 angle (degrees)	energy (kcal/mol)
0	4.4
15	3.7
30	2.2
45	0.8
60	0.0
75	0.2
90	1.2
105	2.5
120	3.3
135	2.7
150	1.9
165	1.1
180	0.9
195	1.1
210	1.9
225	2.7
240	3.3
255	2.5
270	1.2
285	0.2
300	0.0
315	0.8
330	2.2
345	3.7

CSc1c[nH]c(=O)nc1N:

C1-S2-C3-C4 angle (degrees)	energy (kcal/mol)
0	4.1
15	3.8
30	3.7
45	3.2
60	2.2
75	1.1
90	0.2
105	0.0
120	0.7
135	2.7
150	5.9
165	9.4
180	11.3
195	9.4
210	5.9
225	2.7
240	0.7
255	0.0
270	0.2
285	1.1
300	2.2
315	3.2
330	3.7
345	3.8